**Computed conformers of CCC1CCN(Cl)CC1 (isolated molecules, atoms numbered as in the SMILES, hydrogens last, machine-learned potential, ±0.1 kcal/mol)**

| conformer | shape | relative energy (kcal/mol) |
| --- | --- | --- |
| 1 | C1-C2-C3-C4 63°; C2 on C3 equatorial; Cl7 on N6 equatorial | 0.00 |
| 2 | C1-C2-C3-C4 -63°; C2 on C3 equatorial; Cl7 on N6 equatorial | 0.99 |
| 3 | C1-C2-C3-C4 -63°; C2 on C3 equatorial; Cl7 on N6 axial | 1.54 |
| 4 | C1-C2-C3-C4 62°; C2 on C3 equatorial; Cl7 on N6 axial | 2.42 |
| 5 | C1-C2-C3-C4 -64°; C2 on C3 axial; Cl7 on N6 axial | 3.41 |